Computed positions (Å), relaxed molecules. Atoms in the order of the SMILES, hydrogens last

Positions:
F1 4.08 -0.82 5.03
C2 3.41 -0.17 4.07
C3 2.57 -0.80 3.25
C4 1.84 -0.11 2.21
C5 0.99 -0.72 1.37
C6 0.27 -0.02 0.33
C7 -0.58 -0.64 -0.52
C8 -1.34 0.00 -1.59
C9 -2.22 -0.77 -2.36
C10 -2.94 -0.17 -3.38
N11 -2.87 1.13 -3.68
C12 -2.03 1.86 -2.94
C13 -1.26 1.36 -1.90
H14 3.63 0.89 4.05
H15 2.43 -1.87 3.37
H16 2.00 0.96 2.12
H17 0.83 -1.79 1.45
H18 0.43 1.04 0.25
H19 -0.73 -1.71 -0.41
H20 -2.33 -1.83 -2.17
H21 -3.62 -0.76 -3.99
H22 -1.97 2.91 -3.19
H23 -0.61 2.02 -1.36

Bonds of each atom but hydrogen, with their lengths:
F1: C2 1.34
C2: F1 1.34, C3 1.33, H14 1.08
C3: C2 1.33, C4 1.45, H15 1.09
C4: C3 1.45, C5 1.34, H16 1.09
C5: C4 1.34, C6 1.45, H17 1.08
C6: C5 1.45, C7 1.35, H18 1.07
C7: C6 1.35, C8 1.46, H19 1.09
C8: C7 1.46, C9 1.40, C13 1.40
C9: C8 1.40, C10 1.39, H20 1.08
C10: C9 1.39, N11 1.34, H21 1.09
N11: C10 1.34, C12 1.34
C12: N11 1.34, C13 1.39, H22 1.08
C13: C8 1.40, C12 1.39, H23 1.07

Double bonds: C2=C3, C4=C5, C6=C7
Aromatic bonds: C8:C9, C8:C13, C9:C10, C10:N11, N11:C12, C12:C13

SMILES: F/C=C/C=C/C=C/c1ccncc1

Positions:
N1 2.17 -2.80 0.27
C2 1.16 -2.45 -0.19
C3 -0.12 -1.99 -0.77
O4 -0.79 -2.76 -1.41
C5 -0.48 -0.58 -0.53
C6 0.30 0.23 0.19
C7 -0.04 1.65 0.46
O8 -1.23 1.99 -0.16
Cl9 -0.17 1.85 2.26
H10 -1.40 -0.25 -0.97
H11 1.23 -0.12 0.63
H12 0.78 2.31 0.19
H13 -1.41 2.92 0.01

Bonds of each atom but hydrogen, with their lengths:
N1: C2 1.16
C2: N1 1.16, C3 1.48
C3: C2 1.48, O4 1.20, C5 1.47
O4: C3 1.20
C5: C3 1.47, C6 1.34, H10 1.07
C6: C5 1.34, C7 1.48, H11 1.09
C7: C6 1.48, O8 1.38, Cl9 1.82, H12 1.09
O8: C7 1.38, H13 0.96
Cl9: C7 1.82

Double bonds: C3=O4, C5=C6
Triple bond: N1#C2

SMILES: N#CC(=O)/C=C/[C@@H](O)Cl

Positions:
C1 -0.06 3.62 1.81
O2 -0.58 2.90 0.69
C3 -0.50 1.57 0.79
O4 -0.03 1.01 1.75
C5 -1.09 0.90 -0.42
C6 -0.98 -0.61 -0.36
O7 -1.76 -1.11 -1.44
C8 0.45 -1.11 -0.52
O9 0.99 -0.73 -1.75
O10 0.35 -2.51 -0.41
C11 1.61 -3.15 -0.41
H12 0.99 3.39 1.95
H13 -0.61 3.36 2.71
H14 -0.20 4.67 1.57
H15 -2.14 1.18 -0.49
H16 -0.59 1.28 -1.31
H17 -1.36 -0.97 0.60
H18 -1.70 -2.07 -1.39
H19 1.11 -0.72 0.25
H20 0.30 -0.90 -2.41
H21 2.23 -2.79 0.42
H22 1.43 -4.22 -0.28
H23 2.14 -2.98 -1.35

Bonds of each atom but hydrogen, with their lengths:
C1: O2 1.43, H12 1.08, H13 1.09, H14 1.09
O2: C1 1.43, C3 1.34
C3: O2 1.34, O4 1.21, C5 1.50
O4: C3 1.21
C5: C3 1.50, C6 1.52, H15 1.09, H16 1.09
C6: C5 1.52, O7 1.42, C8 1.52, H17 1.09
O7: C6 1.42, H18 0.96
C8: C6 1.52, O9 1.40, O10 1.41, H19 1.09
O9: C8 1.40, H20 0.97
O10: C8 1.41, C11 1.41
C11: O10 1.41, H21 1.10, H22 1.09, H23 1.09

Double bond: C3=O4

SMILES: COC(=O)C[C@@H](O)[C@H](O)OC

Positions:
C1 2.16 1.43 0.25
O2 2.33 0.06 0.59
C3 1.15 -0.56 0.99
C4 1.50 -1.90 1.62
O5 0.34 -2.72 1.47
C6 -0.44 -2.25 0.46
O7 -1.46 -2.78 0.14
C8 0.20 -0.99 -0.13
C9 -0.81 0.01 -0.60
C10 -0.81 0.48 -1.91
C11 -1.75 1.43 -2.29
N12 -2.67 1.93 -1.46
C13 -2.68 1.46 -0.21
C14 -1.78 0.51 0.26
H15 3.15 1.83 0.06
H16 1.54 1.55 -0.63
H17 1.70 1.98 1.08
H18 0.61 0.07 1.71
H19 1.74 -1.84 2.68
H20 2.34 -2.35 1.08
H21 0.81 -1.33 -0.97
H22 -0.09 0.11 -2.63
H23 -1.76 1.81 -3.30
H24 -3.44 1.87 0.45
H25 -1.86 0.17 1.28

Bonds of each atom but hydrogen, with their lengths:
C1: O2 1.42, H15 1.08, H16 1.08, H17 1.10
O2: C1 1.42, C3 1.39
C3: O2 1.39, C4 1.52, C8 1.53, H18 1.10
C4: C3 1.52, O5 1.43, H19 1.09, H20 1.10
O5: C4 1.43, C6 1.36
C6: O5 1.36, O7 1.19, C8 1.53
O7: C6 1.19
C8: C3 1.53, C6 1.53, C9 1.50, H21 1.09
C9: C8 1.50, C10 1.39, C14 1.39
C10: C9 1.39, C11 1.39, H22 1.08
C11: C10 1.39, N12 1.34, H23 1.08
N12: C11 1.34, C13 1.34
C13: N12 1.34, C14 1.39, H24 1.09
C14: C9 1.39, C13 1.39, H25 1.08

Double bond: C6=O7
Aromatic bonds: C9:C10, C9:C14, C10:C11, C11:N12, N12:C13, C13:C14

SMILES: CO[C@@H]1COC(=O)[C@H]1c1ccncc1